Calculated positions (Å), displacements from the relaxed shape (Å), forces (eV/Å, ±0.009) and work on the way back, half of force times distance (eV), distorted molecules. Atoms in the order of the SMILES, hydrogens last

## O=[N+]([O-])CO[SiH3]

{"atoms": ["O", "N", "O", "C", "O", "Si", "H", "H", "H", "H", "H"],
 "positions": [[-1.116, -0.603, 1.315], [-1.516, 0.322, 0.607], [-2.514, 0.982, 0.957], [-0.608, 0.76, -0.546], [0.257, -0.243, -1.007], [1.456, -0.914, -0.171], [-0.151, 1.747, -0.207], [-1.328, 1.066, -1.261], [2.563, -1.021, -0.998], [1.879, 0.043, 1.112], [1.098, -2.139, 0.37]],
 "displacements": [[-0.065, 0.032, 0.064], [-0.045, 0.01, -0.002], [-0.034, 0.031, 0.118], [0.024, -0.025, 0.022], [0.02, -0.07, -0.02], [0.01, -0.058, -0.1], [-0.001, 0.058, -0.016], [0.021, 0.036, 0.082], [-0.032, -0.068, -0.012], [0.112, -0.004, 0.063], [0.012, 0.058, -0.028]],
 "forces": [[0.369, -0.015, -1.114], [-0.402, -0.137, 2.934], [1.329, -0.161, -1.868], [0.403, 0.649, 0.343], [-2.369, 2.131, -0.069], [0.82, 2.218, 3.475], [-0.018, -1.579, 0.004], [-0.447, -0.167, -1.188], [1.399, -0.149, -1.29], [-0.595, -1.097, -1.769], [-0.487, -1.693, 0.543]],
 "work": [[0.048], [-0.005], [0.135], [0.0], [0.098], [0.234], [0.046], [0.056], [0.01], [0.087], [0.06]]}

Sum of the work: 0.767 eV. Energy above the relaxed shape: 0.792 eV

## O[C@@H](CF)[C@@H](O)Cc1ccncc1

{"atoms": ["O", "C", "C", "F", "C", "O", "C", "C", "C", "C", "N", "C", "C", "H", "H", "H", "H", "H", "H", "H", "H", "H", "H", "H", "H"],
 "positions": [[1.069, 1.236, -2.059], [0.004, 0.422, -1.618], [-0.981, 0.135, -2.729], [-0.439, -0.765, -3.655], [0.544, -0.857, -0.973], [1.508, -1.458, -1.828], [1.267, -0.587, 0.341], [0.338, 0.036, 1.43], [-0.474, -0.935, 2.13], [-1.341, -0.414, 3.082], [-1.445, 0.888, 3.359], [-0.653, 1.711, 2.667], [0.245, 1.285, 1.695], [1.742, 0.636, -2.4], [-0.549, 0.993, -0.867], [-1.888, -0.322, -2.332], [-1.221, 1.047, -3.269], [-0.29, -1.545, -0.792], [1.064, -1.691, -2.649], [2.068, 0.129, 0.151], [1.725, -1.524, 0.657], [-0.438, -2.004, 1.961], [-1.983, -1.073, 3.652], [-0.741, 2.763, 2.904], [0.86, 2.005, 1.169]],
 "displacements": [[0.0, 0.0, 0.0], [0.0, 0.0, 0.0], [0.0, 0.0, 0.0], [0.0, 0.0, 0.0], [0.0, 0.0, 0.0], [0.0, 0.0, 0.0], [0.0, 0.0, 0.0], [-0.009, 0.109, 0.022], [0.0, 0.0, 0.0], [0.0, 0.0, 0.0], [0.0, 0.0, 0.0], [0.0, 0.0, 0.0], [0.0, 0.0, 0.0], [0.0, 0.0, 0.0], [0.0, 0.0, 0.0], [0.0, 0.0, 0.0], [0.0, 0.0, 0.0], [0.0, 0.0, 0.0], [0.0, 0.0, 0.0], [0.0, 0.0, 0.0], [0.0, 0.0, 0.0], [0.0, 0.0, 0.0], [0.0, 0.0, 0.0], [0.0, 0.0, 0.0], [0.0, 0.0, 0.0]],
 "forces": [[-0.012, 0.007, -0.004], [-0.024, 0.011, 0.0], [-0.007, -0.002, -0.012], [-0.003, 0.003, 0.001], [-0.041, 0.062, 0.143], [0.011, -0.008, 0.015], [-0.405, 1.154, 0.532], [0.607, -8.609, -1.846], [0.062, 1.794, 0.144], [0.211, -0.818, -0.333], [0.282, 0.807, -0.175], [-0.686, 0.095, 0.733], [-0.043, 5.248, 0.784], [0.008, -0.004, 0.003], [0.008, -0.012, -0.018], [0.007, -0.001, -0.003], [0.002, 0.002, 0.003], [-0.008, 0.002, -0.012], [-0.005, -0.003, 0.011], [0.105, -0.075, -0.139], [-0.152, 0.092, 0.233], [0.192, 0.155, -0.171], [-0.039, 0.002, 0.043], [-0.024, -0.009, 0.014], [-0.045, 0.107, 0.052]],
 "work": [[0.0], [0.0], [0.0], [0.0], [0.0], [0.0], [0.0], [0.492], [0.0], [0.0], [0.0], [0.0], [0.0], [0.0], [0.0], [0.0], [0.0], [0.0], [0.0], [0.0], [0.0], [0.0], [0.0], [0.0], [0.0]]}

Sum of the work: 0.492 eV. Energy above the relaxed shape: 0.460 eV